Deprotonation enthalpies (calculated, gas phase, 298.15 K, ±0.5 kcal/mol)

**O=CC(O)C(O)C1CO1**

ion formed: atom, deprotonation enthalpy (kcal/mol)
- O=CC(O)C([O-])C1CO1: O, 349.1
- O=C[C-](O)C(O)C1CO1: C, 350.6
- O=CC([O-])C(O)C1CO1: O, 353.7

**O=P(O)(O)OP(=O)(O)OCB(O)O**

- O=P(O)(O)OP(=O)([O-])OCB(O)O: O, 303.7
- O=P([O-])(O)OP(=O)(O)OCB(O)O: O, 310.2
- O=P(O)(O)OP(=O)(O)OCB([O-])O: O, 349.3

**CP(C)C=CCS**

- CP(C)C=CC[S-]: S, 348.8

**CCCOC(=O)NC[N+](=O)[O-]**

- CCCOC(=O)[N-]C[N+](=O)[O-]: N, 344.2
- CCCOC(=O)N[CH-][N+](=O)[O-]: C, 347.1

**CC(=O)NN1CCOC(C2CC2)C1**

- CC(=O)[N-]N1CCOC(C2CC2)C1: N, 351.9

**CC(C)CC(O)CC(F)(F)F**

- CC(C)CC([O-])CC(F)(F)F: O, 363.4

**CC(=O)NCC(=O)Nc1cccc(Cl)c1**

- CC(=O)NCC(=O)[N-]c1cccc(Cl)c1: N, 334.9
- CC(=O)[N-]CC(=O)Nc1cccc(Cl)c1: N, 339.0
- CC(=O)N[CH-]C(=O)Nc1cccc(Cl)c1: C, 353.7
- [CH2-]C(=O)NCC(=O)Nc1cccc(Cl)c1: C, 356.1